**Conformers of CCOCc1nncc(F)c1/C(=N\OC#Cc1cn[nH]c1)NC (calculated, gas phase, atoms numbered as in the SMILES, hydrogens last, ±0.1 kcal/mol)**

conformer  shape                                                                                                                              energy above the lowest (kcal/mol)
1          C1-C2-O3-C4 74°; C2-O3-C4-C5 73°; O3-C4-C5-N6 -101°; C9-C11-C12-N13 -62°; C12-N13-O14-C15 163°; hydrogen bond N22-H···O3 1.99 Å    0.00
2          C1-C2-O3-C4 66°; C2-O3-C4-C5 151°; O3-C4-C5-N6 134°; C9-C11-C12-N13 106°; C12-N13-O14-C15 139°                                     0.22
3          C1-C2-O3-C4 75°; C2-O3-C4-C5 -96°; O3-C4-C5-N6 108°; C9-C11-C12-N13 64°; C12-N13-O14-C15 -174°; hydrogen bond N22-H···O3 1.99 Å    0.82
4          C1-C2-O3-C4 -74°; C2-O3-C4-C5 -171°; O3-C4-C5-N6 101°; C9-C11-C12-N13 66°; C12-N13-O14-C15 -172°; hydrogen bond N22-H···O3 2.06 Å  0.85
5          C1-C2-O3-C4 177°; C2-O3-C4-C5 -162°; O3-C4-C5-N6 -132°; C9-C11-C12-N13 69°; C12-N13-O14-C15 165°                                   2.07